Electron affinities of radicals, calculated (isolated molecules, 298.15 K, ±1.9 kJ/mol)

radical: anion; electron affinity (kJ/mol)
COC(=O)[CH]SCCO: COC(=O)[CH-]SCCO; 223
COC(=O)CSCC[O]: COC(=O)CSCC[O-]; 231
C=C(C)[N]C(N)=O: C=C(C)[N-]C(N)=O; 212
C=C(C)NC([NH])=O: C=C(C)NC([NH-])=O; 269
[NH]Cc1cc(O)[nH]n1: [NH-]Cc1cc(O)[nH]n1; 82
NCc1cc([O])[nH]n1: NCc1cc([O-])[nH]n1; 219
NCC1=N[N]C(O)=C1: NCc1cc(O)[n-]n1; 255
C=CC([O])(CBr)OC: C=CC([O-])(CBr)OC; 299
[NH]c1cc[nH]c(=O)n1: [NH-]c1cc[nH]c(=O)n1; 300
NC1=NC(=O)[N]C=C1: Nc1cc[n-]c(=O)n1; 297
C=CC1=NC(F)=C[N]1: C=Cc1nc(F)c[n-]1; 251
[O]Cc1cnccn1: [O-]Cc1cnccn1; 230
COC[N]C(=O)C(N)N: COC[N-]C(=O)C(N)N; 302
COCNC(=O)[C](N)N: COCNC(=O)[C-](N)N; 92
COCNC(=O)C([NH])N: COCNC(=O)C([NH-])N; 173
C1=C(C2CO2)[N]N=N1: c1nn[n-]c1C1CO1; 341